Computed conformers (gas phase, atoms numbered as in the SMILES, hydrogens last, ±0.4 kJ/mol):

CC(=O)C[C@@H](O)/C=C\c1ccc([N+](=O)[O-])cc1:

conformer: shape, ΔE (kJ/mol)
1: C1-C2-C4-C5 167°; C2-C4-C5-O6 61°; C4-C5-O6-H24 -58°; C4-C5-C7-C8 143°; C7-C8-C9-C10 37°; hydrogen bond O6-H···O3 2.02 Å, 0.00
2: C1-C2-C4-C5 -167°; C2-C4-C5-O6 -60°; C4-C5-O6-H24 61°; C4-C5-C7-C8 144°; C7-C8-C9-C10 37°; hydrogen bond O6-H···O3 2.05 Å, 1.15
3: C1-C2-C4-C5 171°; C2-C4-C5-O6 63°; C4-C5-O6-H24 -64°; C4-C5-C7-C8 105°; C7-C8-C9-C10 -38°; hydrogen bond O6-H···O3 2.08 Å, 3.79
4: C1-C2-C4-C5 169°; C2-C4-C5-O6 62°; C4-C5-O6-H24 -61°; C4-C5-C7-C8 91°; C7-C8-C9-C10 55°; hydrogen bond O6-H···O3 2.06 Å, 5.56
5: C1-C2-C4-C5 -165°; C2-C4-C5-O6 -61°; C4-C5-O6-H24 58°; C4-C5-C7-C8 109°; C7-C8-C9-C10 -40°; hydrogen bond O6-H···O3 2.05 Å, 6.92

CC(=O)C/C=C/[C@@H](C)O:

1: C1-C2-C4-C5 172°; C2-C4-C5-C6 -124°; C5-C6-C7-C8 127°; C6-C7-O9-H21 54°, 0.00
2: C1-C2-C4-C5 -168°; C2-C4-C5-C6 125°; C5-C6-C7-C8 121°; C6-C7-O9-H21 55°, 0.95
3: C1-C2-C4-C5 -87°; C2-C4-C5-C6 114°; C5-C6-C7-C8 123°; C6-C7-O9-H21 56°, 1.04
4: C1-C2-C4-C5 90°; C2-C4-C5-C6 -116°; C5-C6-C7-C8 123°; C6-C7-O9-H21 57°, 1.45
5: C1-C2-C4-C5 -173°; C2-C4-C5-C6 124°; C5-C6-C7-C8 -1°; C6-C7-O9-H21 -59°, 4.40

CC(=O)C/C=C\[C@@H](C)O:

1: C1-C2-C4-C5 152°; C2-C4-C5-C6 76°; C5-C6-C7-C8 140°; C6-C7-O9-H21 57°; hydrogen bond O9-H···O3 2.03 Å, 0.00
2: C1-C2-C4-C5 103°; C2-C4-C5-C6 90°; C5-C6-C7-C8 152°; C6-C7-O9-H21 62°; hydrogen bond O9-H···O3 1.99 Å, 1.51
3: C1-C2-C4-C5 -101°; C2-C4-C5-C6 -85°; C5-C6-C7-C8 -116°; C6-C7-O9-H21 57°; hydrogen bond O9-H···O3 1.89 Å, 2.51
4: C1-C2-C4-C5 170°; C2-C4-C5-C6 -124°; C5-C6-C7-C8 118°; C6-C7-O9-H21 51°, 12.09
5: C1-C2-C4-C5 -85°; C2-C4-C5-C6 112°; C5-C6-C7-C8 114°; C6-C7-O9-H21 51°, 12.24

CC(=O)C/C=C/[C@@H](O)[C@@H]1CO1:

1: C1-C2-C4-C5 -178°; C2-C4-C5-C6 120°; C5-C6-C7-O8 -10°; C6-C7-O8-H20 161°; C6-C7-C9-C10 -87°; hydrogen bond O8-H···O11 2.15 Å, 0.00
2: C1-C2-C4-C5 67°; C2-C4-C5-C6 107°; C5-C6-C7-O8 -1°; C6-C7-O8-H20 165°; C6-C7-C9-C10 -89°; hydrogen bond O8-H···O11 2.18 Å, 0.34
3: C1-C2-C4-C5 73°; C2-C4-C5-C6 109°; C5-C6-C7-O8 -1°; C6-C7-O8-H20 165°; C6-C7-C9-C10 -89°; hydrogen bond O8-H···O11 2.19 Å, 0.44
4: C1-C2-C4-C5 80°; C2-C4-C5-C6 13°; C5-C6-C7-O8 125°; C6-C7-O8-H20 161°; C6-C7-C9-C10 -86°; hydrogen bond O8-H···O11 2.16 Å, 1.72
5: C1-C2-C4-C5 42°; C2-C4-C5-C6 111°; C5-C6-C7-O8 126°; C6-C7-O8-H20 162°; C6-C7-C9-C10 -86°; hydrogen bond O8-H···O11 2.17 Å, 1.98

CC(=O)C/C=C/[C@@H](O)[C@H]1CO1:

1: C1-C2-C4-C5 176°; C2-C4-C5-C6 -122°; C5-C6-C7-O8 124°; C6-C7-O8-H20 79°; C6-C7-C9-C10 -154°; hydrogen bond O8-H···O11 2.19 Å, 0.00
2: C1-C2-C4-C5 -74°; C2-C4-C5-C6 115°; C5-C6-C7-O8 2°; C6-C7-O8-H20 76°; C6-C7-C9-C10 -154°; hydrogen bond O8-H···O11 2.24 Å, 0.46
3: C1-C2-C4-C5 -82°; C2-C4-C5-C6 116°; C5-C6-C7-O8 120°; C6-C7-O8-H20 78°; C6-C7-C9-C10 -152°; hydrogen bond O8-H···O11 2.21 Å, 0.62
4: C1-C2-C4-C5 90°; C2-C4-C5-C6 -113°; C5-C6-C7-O8 121°; C6-C7-O8-H20 77°; C6-C7-C9-C10 -152°; hydrogen bond O8-H···O11 2.23 Å, 1.15
5: C1-C2-C4-C5 -169°; C2-C4-C5-C6 130°; C5-C6-C7-O8 4°; C6-C7-O8-H20 73°; C6-C7-C9-C10 -155°, 1.59

CC(=O)C/C=C\[C@@H](O)[C@@H]1CO1:

1: C1-C2-C4-C5 86°; C2-C4-C5-C6 87°; C5-C6-C7-O8 137°; C6-C7-O8-H20 160°; C6-C7-C9-C10 -84°; hydrogen bond O8-H···O11 2.13 Å, 0.00
2: C1-C2-C4-C5 -156°; C2-C4-C5-C6 -72°; C5-C6-C7-O8 105°; C6-C7-O8-H20 -59°; C6-C7-C9-C10 148°; hydrogen bond O8-H···O3 2.05 Å, 0.47
3: C1-C2-C4-C5 162°; C2-C4-C5-C6 -72°; C5-C6-C7-O8 -1°; C6-C7-O8-H20 158°; C6-C7-C9-C10 -87°; hydrogen bond O8-H···O11 2.08 Å, 1.07
4: C1-C2-C4-C5 99°; C2-C4-C5-C6 83°; C5-C6-C7-O8 -3°; C6-C7-O8-H20 -57°; C6-C7-C9-C10 139°; hydrogen bond O8-H···O3 1.86 Å, 1.55